## Calculated isomers (gas phase, 298.15 K)

### C12H13NO2 (±0.7 kcal/mol)

| isomer | relative enthalpy (kcal/mol) |
| --- | --- |
| COC(=O)/C=C(/c1ccncc1)C1CC1 | 24.2 |
| O=[N+]([O-])[C@@H]1CCC=C1Cc1ccccc1 | 58.0 |
| CC(=O)O/C=C(/c1ccncc1)C1CC1 | 22.0 |
| CC(=O)OC1=CCC[C@@H]1c1ccncc1 | 0.0 |
| COC(=O)[C@@H]1CCC=C1c1ccncc1 | 0.2 |
| C/C=C(/c1ccc([N+](=O)[O-])cc1)C1CC1 | 82.8 |

### C8H15N (±0.19 kcal/mol)

| isomer | relative enthalpy (kcal/mol) |
| --- | --- |
| C1CC[C@@H]2CC[C@H]2NC1 | 1.6 |
| C1CC[C@@H]2CC[C@@H]2NC1 | 0.0 |

### C5H13BrOSi (±0.4 kcal/mol)

| isomer | relative enthalpy (kcal/mol) |
| --- | --- |
| COCCC[C@@H]([SiH3])Br | 41.8 |
| CC(C)(C)[SiH2]OCBr | 2.0 |
| C[Si](C)(C)[C@@H](Br)CO | 0.0 |
| C[Si](C)(C)[C@@H](O)CBr | 2.5 |